Electron affinities of radicals (computed, gas phase, 298.15 K, from a machine-learned potential, ±1.9 kJ/mol):

radical	anion	electron affinity (kJ/mol)
CNC(=O)[CH]OC	CNC(=O)[CH-]OC	102
CNC(=O)[CH]OC(C)=O	CNC(=O)[CH-]OC(C)=O	154
[CH2]C(=O)OCC(=O)NC	[CH2-]C(=O)OCC(=O)NC	227
C[N]C(=O)COC	C[N-]C(=O)COC	266
C[N]C(=O)COOC	C[N-]C(=O)COOC	277
C[N]C(=O)COC(C)=O	C[N-]C(=O)COC(C)=O	279
C[N]C(=O)CON=O	C[N-]C(=O)CON=O	297